Calculated enthalpies of homolysis (isolated molecules, 298.15 K, some bonds left out, from a machine-learned potential, ±0.03 eV):

O=[N+]([O-])c1ccc(C=C(O)CC(F)F)cc1:

bond: radicals formed | enthalpy of homolysis (eV)
- C-C: O=[N+]([O-])c1cc[c]cc1 + [CH]=C(O)CC(F)F | 5.178
- C-O: O=[N+]([O-])c1ccc(C=[C]CC(F)F)cc1 + [OH] | 4.802
- C-C: O=[N+]([O-])c1ccc(C=[C]O)cc1 + [CH2]C(F)F | 4.482
- C-C: [CH2]C(O)=Cc1ccc([N+](=O)[O-])cc1 + F[CH]F | 3.389
- C-F: O=[N+]([O-])c1ccc(C=C(O)C[CH]F)cc1 + [F] | 5.248
- C-H: O=[N+]([O-])c1[c]cc(C=C(O)CC(F)F)cc1 + [H] | 4.998
- C-H: O=[N+]([O-])c1c[c]c(C=C(O)CC(F)F)cc1 + [H] | 4.911
- C-H: O=[N+]([O-])c1ccc([C]=C(O)CC(F)F)cc1 + [H] | 4.603
- O-H: [O]C(=Cc1ccc([N+](=O)[O-])cc1)CC(F)F + [H] | 3.397
- C-H: O=[N+]([O-])c1ccc(C=C(O)[CH]C(F)F)cc1 + [H] | 3.704
- C-H: O=[N+]([O-])c1ccc(C=C(O)C[C](F)F)cc1 + [H] | 4.460

O=[N+]([O-])c1ccc(C=C(O)CC2CCC2)cc1:

- C-C: O=[N+]([O-])c1cc[c]cc1 + [CH]=C(O)CC1CCC1 | 5.175
- C-O: O=[N+]([O-])c1ccc(C=[C]CC2CCC2)cc1 + [OH] | 4.709
- C-C: O=[N+]([O-])c1ccc(C=[C]O)cc1 + [CH2]C1CCC1 | 4.393
- C-C: [CH2]C(O)=Cc1ccc([N+](=O)[O-])cc1 + [CH]1CCC1 | 3.206
- C-H: O=[N+]([O-])c1[c]cc(C=C(O)CC2CCC2)cc1 + [H] | 5.002
- C-H: O=[N+]([O-])c1c[c]c(C=C(O)CC2CCC2)cc1 + [H] | 4.729
- C-H: O=[N+]([O-])c1ccc([C]=C(O)CC2CCC2)cc1 + [H] | 4.573
- O-H: [O]C(=Cc1ccc([N+](=O)[O-])cc1)CC1CCC1 + [H] | 3.351
- C-H: O=[N+]([O-])c1ccc(C=C(O)[CH]C2CCC2)cc1 + [H] | 3.656
- C-H: O=[N+]([O-])c1ccc(C=C(O)C[C]2CCC2)cc1 + [H] | 4.303
- C-H: O=[N+]([O-])c1ccc(C=C(O)CC2[CH]CC2)cc1 + [H] | 4.355
- C-H: O=[N+]([O-])c1ccc(C=C(O)CC2C[CH]C2)cc1 + [H] | 4.340

O=[N+]([O-])c1ccc(C=C(O)CC2CO2)cc1:

- C-C: O=[N+]([O-])c1cc[c]cc1 + [CH]=C(O)CC1CO1 | 5.291
- C-O: O=[N+]([O-])c1ccc(C=[C]CC2CO2)cc1 + [OH] | 4.856
- C-C: O=[N+]([O-])c1ccc(C=[C]O)cc1 + [CH2]C1CO1 | 4.429
- C-C: [CH2]C(O)=Cc1ccc([N+](=O)[O-])cc1 + [CH]1CO1 | 3.548
- C-H: O=[N+]([O-])c1[c]cc(C=C(O)CC2CO2)cc1 + [H] | 4.977
- C-H: O=[N+]([O-])c1c[c]c(C=C(O)CC2CO2)cc1 + [H] | 4.911
- C-H: O=[N+]([O-])c1ccc([C]=C(O)CC2CO2)cc1 + [H] | 4.700
- O-H: [O]C(=Cc1ccc([N+](=O)[O-])cc1)CC1CO1 + [H] | 3.462
- C-H: O=[N+]([O-])c1ccc(C=C(O)[CH]C2CO2)cc1 + [H] | 3.532
- C-H: O=[N+]([O-])c1ccc(C=C(O)C[C]2CO2)cc1 + [H] | 4.461
- C-H: O=[N+]([O-])c1ccc(C=C(O)CC2[CH]O2)cc1 + [H] | 4.546

O=[N+]([O-])c1ccc(CC(O)=CCO)cc1:

- C-C: O=[N+]([O-])c1cc[c]cc1 + [CH2]C(O)=CCO | 3.964
- C-C: [CH2]c1ccc([N+](=O)[O-])cc1 + O[C]=CCO | 3.962
- C-O: O=[N+]([O-])c1ccc(C[C]=CCO)cc1 + [OH] | 4.870
- C-C: [CH]=C(O)Cc1ccc([N+](=O)[O-])cc1 + [CH2]O | 4.430
- C-O: [CH2]C=C(O)Cc1ccc([N+](=O)[O-])cc1 + [OH] | 3.508
- C-H: O=[N+]([O-])c1[c]cc(CC(O)=CCO)cc1 + [H] | 5.002
- C-H: O=[N+]([O-])c1c[c]c(CC(O)=CCO)cc1 + [H] | 4.914
- C-H: O=[N+]([O-])c1ccc([CH]C(O)=CCO)cc1 + [H] | 3.634
- O-H: [O]C(=CCO)Cc1ccc([N+](=O)[O-])cc1 + [H] | 3.677
- C-H: O=[N+]([O-])c1ccc(CC(O)=[C]CO)cc1 + [H] | 4.922
- C-H: O=[N+]([O-])c1ccc(CC(O)=C[CH]O)cc1 + [H] | 3.524
- O-H: [O]CC=C(O)Cc1ccc([N+](=O)[O-])cc1 + [H] | 4.501
- C-N: O=[N+][O-] + OCC=C(O)Cc1cc[c]cc1 | 3.208

OB(O)C=C(O)CB(O)O:

- B-O: [OH] + O[B]C=C(O)CB(O)O | 6.470
- C-B: O[B]O + [CH]=C(O)CB(O)O | 5.382
- C-O: OB(O)C=[C]CB(O)O + [OH] | 4.929
- C-C: O[C]=CB(O)O + [CH2]B(O)O | 4.338
- C-B: [CH2]C(O)=CB(O)O + O[B]O | 4.078
- B-O: O[B]CC(O)=CB(O)O + [OH] | 6.443
- O-H: [O]B(O)C=C(O)CB(O)O + [H] | 4.986
- C-H: OB(O)[C]=C(O)CB(O)O + [H] | 4.848
- O-H: [O]C(=CB(O)O)CB(O)O + [H] | 3.606
- C-H: OB(O)[CH]C(O)=CB(O)O + [H] | 3.631
- O-H: [O]B(O)CC(O)=CB(O)O + [H] | 4.989

OB(O)C=C(O)Cc1ccc(F)cc1:

- B-O: [OH] + O[B]C=C(O)Cc1ccc(F)cc1 | 6.478
- C-B: O[B]O + [CH]=C(O)Cc1ccc(F)cc1 | 5.404
- C-O: OB(O)C=[C]Cc1ccc(F)cc1 + [OH] | 4.971
- C-C: O[C]=CB(O)O + [CH2]c1ccc(F)cc1 | 3.898
- C-C: [CH2]C(O)=CB(O)O + Fc1cc[c]cc1 | 3.968
- C-F: OB(O)C=C(O)Cc1cc[c]cc1 + [F] | 5.489
- O-H: [O]B(O)C=C(O)Cc1ccc(F)cc1 + [H] | 5.046
- C-H: OB(O)[C]=C(O)Cc1ccc(F)cc1 + [H] | 4.845
- O-H: [O]C(=CB(O)O)Cc1ccc(F)cc1 + [H] | 3.937
- C-H: OB(O)C=C(O)[CH]c1ccc(F)cc1 + [H] | 3.499
- C-H: OB(O)C=C(O)Cc1[c]cc(F)cc1 + [H] | 4.892
- C-H: OB(O)C=C(O)Cc1c[c]c(F)cc1 + [H] | 4.955

OB(O)CC(O)=Cc1ccc(C(F)(F)F)cc1:

- B-O: [OH] + O[B]CC(O)=Cc1ccc(C(F)(F)F)cc1 | 6.590
- C-B: O[B]O + [CH2]C(O)=Cc1ccc(C(F)(F)F)cc1 | 3.900
- C-C: [CH2]B(O)O + O[C]=Cc1ccc(C(F)(F)F)cc1 | 4.353
- C-O: OB(O)C[C]=Cc1ccc(C(F)(F)F)cc1 + [OH] | 4.760
- C-C: [CH]=C(O)CB(O)O + FC(F)(F)c1cc[c]cc1 | 5.142
- C-C: OB(O)CC(O)=Cc1cc[c]cc1 + F[C](F)F | 4.800
- C-F: OB(O)CC(O)=Cc1ccc([C](F)F)cc1 + [F] | 5.192
- O-H: [O]B(O)CC(O)=Cc1ccc(C(F)(F)F)cc1 + [H] | 5.027
- C-H: OB(O)[CH]C(O)=Cc1ccc(C(F)(F)F)cc1 + [H] | 3.382
- O-H: [O]C(=Cc1ccc(C(F)(F)F)cc1)CB(O)O + [H] | 3.390
- C-H: OB(O)CC(O)=[C]c1ccc(C(F)(F)F)cc1 + [H] | 4.608
- C-H: OB(O)CC(O)=Cc1[c]cc(C(F)(F)F)cc1 + [H] | 4.722
- C-H: OB(O)CC(O)=Cc1c[c]c(C(F)(F)F)cc1 + [H] | 4.939

OC(=CC(F)(F)F)C[SiH3]:

- C-O: [OH] + FC(F)(F)C=[C]C[SiH3] | 4.789
- C-C: [CH]=C(O)C[SiH3] + F[C](F)F | 4.888
- C-F: OC(=C[C](F)F)C[SiH3] + [F] | 5.142
- C-C: O[C]=CC(F)(F)F + [CH2][SiH3] | 4.439
- C-Si: [CH2]C(O)=CC(F)(F)F + [SiH3] | 3.326
- O-H: [O]C(=CC(F)(F)F)C[SiH3] + [H] | 3.861
- C-H: OC(=[C]C(F)(F)F)C[SiH3] + [H] | 5.052
- C-H: OC([CH][SiH3])=CC(F)(F)F + [H] | 3.862
- Si-H: OC(=CC(F)(F)F)C[SiH2] + [H] | 4.018